# Reaction thermochemistry (computed, gas phase, 298.15 K, machine-learned potential, ±0.6 kcal/mol)

reaction: type | ΔH (kcal/mol)
- SCC=NCC1CC1 + methane, C = C=NCC1CC1 + CCS: exchange of groups with methane | 8.4
- SCC=NCC1CC1 + hydrogen, [H][H] = SCCNCC1CC1: hydrogenation of the C=N bond | -20.6
- SCC=NCC1CC1 + methane, C = methylcyclopropane, CC1CC1 + CN=CCS: exchange of groups with methane | 4.5
- SCC=NCC1CC1 + chlorine, ClCl = SCC=NCC1CC1Cl + hydrogen chloride, Cl: chlorination of a saturated carbon | -28.2
- SCC=NCCl + methane, C = C=NCCl + CCS: exchange of groups with methane | 8.5
- SCC=NCCl + hydrogen, [H][H] = SCCNCCl: hydrogenation of the C=N bond | -26.5
- SCC=NCCl + chlorine, ClCl = SCC=NC(Cl)Cl + hydrogen chloride, Cl: chlorination of a saturated carbon | -26.9
- SCC=NCCl + methane, C = CC=NCCl + methanethiol, CS: exchange of groups with methane | 2.8
- SCN=CCBr + methane, C = C=NCS + bromoethane, CCBr: exchange of groups with methane | 6.6
- SCN=CCBr + chlorine, ClCl = SCN=CC(Cl)Br + hydrogen chloride, Cl: chlorination of a saturated carbon | -25.3
- SCN=CCBr + ammonia, N = NCC=NCS + hydrogen bromide, Br: exchange of bromine for amino | 3.6
- SCN=CCBr + methane, C = bromomethane, CBr + CC=NCS: exchange of groups with methane | 2.0
- C#CCCCCCBr + hydrogen chloride, Cl = C#CCCCCCCl + hydrogen bromide, Br: exchange of bromine for chlorine | 2.0
- C#CCCCCCBr + hydrogen, [H][H] = C=CCCCCCBr: hydrogenation of the C#C bond to C=C | -39.8
- C#CCCCCCBr = C#CCCCC=C + hydrogen bromide, Br: loss of hydrogen bromide | 16.5
- C#CCCCCCBr + ammonia, N = C#CCCCCCN + hydrogen bromide, Br: exchange of bromine for amino | 6.0
- C#CCCCCCC#C + chlorine, ClCl = C#CCCCCC(Cl)C#C + hydrogen chloride, Cl: chlorination of a saturated carbon | -27.1
- C#CCCCCCC#C + chlorine, ClCl = C#CCCCC(Cl)CC#C + hydrogen chloride, Cl: chlorination of a saturated carbon | -31.4
- C#CCCCCCC#C + hydrogen, [H][H] = C#CCCCCCC=C: hydrogenation of the C#C bond to C=C | -39.6
- C#CCCCCCC#C + methane, C = ethylacetylene, C#CCC + C#CCCCC: exchange of groups with methane | 3.0
- C#CCCCCCC=O + hydrogen, [H][H] = C=CCCCCCC=O: hydrogenation of the C#C bond to C=C | -39.6
- C#CCCCCCC=O + hydrogen peroxide, OO = C#CCCCCCC(=O)O + water, O: oxidation of the C(=O)-H group with hydrogen peroxide | -88.7
- C#CCCCCCC=O + chlorine, ClCl = C#CCCC(Cl)CCC=O + hydrogen chloride, Cl: chlorination of a saturated carbon | -31.2
- C#CCCCCCC=O + methanol, CO = C#CCCCCCC(O)OC: addition of methanol to the carbonyl group | -11.3